Conformers, calculated (isolated molecules, atoms numbered as in the SMILES, hydrogens last, ±0.1 kcal/mol)

CC#C[C@H]1C[C@H]1/C=C/[S@](C)=O:

conformer,shape,energy above the lowest (kcal/mol)
1,C5-C6-C7-C8 -146°; C7-C8-S9-C10 117°,0.00
2,C5-C6-C7-C8 -143°; C7-C8-S9-C10 -123°,1.34
3,C5-C6-C7-C8 14°; C7-C8-S9-C10 118°,1.51
4,C5-C6-C7-C8 13°; C7-C8-S9-C10 -116°,1.99
5,C5-C6-C7-C8 13°; C7-C8-S9-C10 -116°,2.00

CC#C[C@H]1C[C@H]1/C=C\[S@](C)=O:

conformer,shape,energy above the lowest (kcal/mol)
1,C5-C6-C7-C8 -151°; C7-C8-S9-C10 -116°,0.00
2,C5-C6-C7-C8 -152°; C7-C8-S9-C10 -115°,0.00
3,C5-C6-C7-C8 -63°; C7-C8-S9-C10 -120°,2.33
4,C5-C6-C7-C8 -76°; C7-C8-S9-C10 -117°,2.42

CC#C[C@H]1C[C@H]1/C=C/SC:

conformer,shape,energy above the lowest (kcal/mol)
1,C5-C6-C7-C8 -146°; C7-C8-S9-C10 -139°,0.00
2,C5-C6-C7-C8 -14°; C7-C8-S9-C10 145°,0.98
3,C5-C6-C7-C8 -31°; C7-C8-S9-C10 -144°,1.16
4,C5-C6-C7-C8 118°; C7-C8-S9-C10 142°,1.64